Tautomers (computed, gas phase, 298.15 K, from a machine-learned potential, ±3 kJ/mol)

| tautomer A | tautomer B | ΔH (A to B) (kJ/mol) | ΔG (A to B) (kJ/mol) |
| --- | --- | --- | --- |
| CSCOC(=O)C(N)S(C)(=O)=O | CSCOC(O)C(=N)S(C)(=O)=O | 100.1 | 97.7 |
| CSCOC(=O)C(N)S(C)(=O)=O | CSCOC(O)=C(N)S(C)(=O)=O | 78.4 | 76.7 |
| COc1ncncc1C(C)c1cncc2nnc(O)cc12 | COc1ncncc1C(C)c1cncc2c1CC(=O)N=N2 | 69.1 | 68.0 |
| COc1ncncc1C(C)c1cncc2nnc(O)cc12 | COc1ncncc1C(C)c1cncc2n[nH]c(=O)cc12 | -3.7 | -3.9 |
| COc1ncncc1C(C)c1cncc2nnc(O)cc12 | COc1ncncc1C(C)c1c[nH]cc2nnc(=O)cc1-2 | 73.5 | 71.3 |
| CN(C)CNC(=O)c1cccc(CN)c1 | CN(C)CN=C(O)c1cccc(CN)c1 | 35.0 | 37.0 |
| CC(COc1ccccc1)OC(=O)CC=O | CC(COc1ccccc1)OC(=O)C=CO | -14.2 | -9.5 |
| O=[N+]([O-])c1ccc(S)nn1 | [O-][N+](O)=C1C=CC(=S)N=N1 | 89.0 | 91.4 |
| O=[N+]([O-])c1ccc(S)nn1 | O=[N+]([O-])c1ccc(=S)[nH]n1 | -15.2 | -13.9 |
| O=[N+]([O-])c1ccc(S)nn1 | O=[N+]([O-])C1C=CC(=S)N=N1 | 130.7 | 129.8 |
| O=[N+]([O-])COc1cccc(C2CC2)c1 | [O-][N+](O)=COc1cccc(C2CC2)c1 | 69.0 | 65.7 |
| CC(C)(C)CNC(=O)c1cccc(CO)c1 | CC(C)(C)CN=C(O)c1cccc(CO)c1 | 55.4 | 54.6 |
| COC(=O)CCCCC=[N+]=[N-] | COC(O)=CCCCC=[N+]=[N-] | 106.9 | 104.2 |